Conformers (calculated, gas phase, atoms numbered as in the SMILES, hydrogens last, ±0.1 kcal/mol):

O=C1CC[C@H](C2CC2)C[C@H]1F:

conformer: shape; energy above the lowest (kcal/mol)
1: C4-C5-C6-C7 153°; 0.00
2: C4-C5-C6-C7 -78°; 1.92
3: C4-C5-C6-C7 85°; 5.38
4: C4-C5-C6-C7 -47°; 6.51

O=C1CC[C@H](C2CC2)C[C@@H]1S:

conformer: shape | energy above the lowest (kcal/mol)
1: C4-C5-C6-C7 83°; C9-C10-S11-H25 -122° | 0.00
2: C4-C5-C6-C7 83°; C9-C10-S11-H25 58° | 1.00
3: C4-C5-C6-C7 -156°; C9-C10-S11-H25 -120° | 1.67
4: C4-C5-C6-C7 -44°; C9-C10-S11-H25 -124° | 1.73
5: C4-C5-C6-C7 -47°; C9-C10-S11-H25 57° | 2.76

O=C1CC[C@H](C2CC2)C[C@H]1[N+](=O)[O-]:

1: C4-C5-C6-C7 84°; C9-C10-N11-O12 -146° | 0.00
2: C4-C5-C6-C7 -90°; C9-C10-N11-O12 137° | 0.84
3: C4-C5-C6-C7 -2°; C9-C10-N11-O12 -150° | 2.82
4: C4-C5-C6-C7 152°; C9-C10-N11-O12 -137° | 3.05

O=C1CC[C@H](C2CC2)C[C@H]1c1ccccc1:

1: C4-C5-C6-C7 82°; C9-C10-C11-C12 170° | 0.00
2: C4-C5-C6-C7 153°; C9-C10-C11-C12 65° | 1.08
3: C4-C5-C6-C7 -43°; C9-C10-C11-C12 171° | 1.87
4: C4-C5-C6-C7 80°; C9-C10-C11-C12 71° | 3.95

O=C1CC[C@H](C2CC2)C[C@@H]1c1ccccc1:

1: C4-C5-C6-C7 82°; C9-C10-C11-C12 -67° | 0.00
2: C4-C5-C6-C7 -80°; C9-C10-C11-C12 -68° | 1.66
3: C4-C5-C6-C7 28°; C9-C10-C11-C12 -68° | 1.70
4: C4-C5-C6-C7 154°; C9-C10-C11-C12 -71° | 3.99
5: C4-C5-C6-C7 85°; C9-C10-C11-C12 143° | 4.29

O=C1CC[C@H](CO)C[C@@H]1C(F)(F)F:

1: C4-C5-C6-O7 61°; C5-C6-O7-H21 179°; C8-C9-C10-F11 -61° | 0.00
2: C4-C5-C6-O7 175°; C5-C6-O7-H21 178°; C8-C9-C10-F11 58° | 0.03
3: C4-C5-C6-O7 -62°; C5-C6-O7-H21 -178°; C8-C9-C10-F11 58° | 0.31
4: C4-C5-C6-O7 174°; C5-C6-O7-H21 78°; C8-C9-C10-F11 58° | 0.62
5: C4-C5-C6-O7 -65°; C5-C6-O7-H21 179°; C8-C9-C10-F11 174° | 3.03